# Computed conformers of N[C@@H](/C(Cc1cccc2ccccc12)=N/O)n1ccnc1F (isolated molecules, atoms numbered as in the SMILES, hydrogens last, ±0.1 kcal/mol)

conformer	shape	relative energy (kcal/mol)
1	H23-N1-C2-C3 -172°; N1-C2-C3-C4 -146°; C2-C3-C4-C5 -51°; C3-C4-C5-C6 106°; C3-N15-O16-H35 178°	0.00
2	H23-N1-C2-C3 -38°; N1-C2-C3-C4 -178°; C2-C3-C4-C5 30°; C3-C4-C5-C6 -108°; C3-N15-O16-H35 178°	1.06
3	H23-N1-C2-C3 -45°; N1-C2-C3-C4 80°; C2-C3-C4-C5 -49°; C3-C4-C5-C6 107°; C3-N15-O16-H35 178°	1.66
4	H23-N1-C2-C3 -168°; N1-C2-C3-C4 -178°; C2-C3-C4-C5 45°; C3-C4-C5-C6 -111°; C3-N15-O16-H35 179°	2.00
5	H23-N1-C2-C3 57°; N1-C2-C3-C4 66°; C2-C3-C4-C5 89°; C3-C4-C5-C6 16°; C3-N15-O16-H35 180°	2.49